# Tautomers (computed, gas phase, 298.15 K, machine-learned potential, ±0.02 eV)

tautomer A	tautomer B	ΔH (A to B) (eV)	ΔG (A to B) (eV)
[N-]=[N+]=NC(O)=CC(=O)OCN	[N-]=[N+]=NC(=O)CC(=O)OCN	-0.219	-0.254
[N-]=[N+]=NC(=O)C=C(O)OCN	[N-]=[N+]=NC(=O)CC(=O)OCN	-0.310	-0.346
Cc1cccc(C=CC=C(O)O)c1	Cc1cccc(C=CCC(=O)O)c1	-0.846	-0.838